Computed proton affinities of O=C(O)N1CCC([N+](=O)[O-])CC1 (isolated molecules, 298.15 K, ±0.5 kcal/mol)

ion formed: atom, proton affinity (kcal/mol)
- O=[N+]([O-])C1CCN(C(O)=[OH+])CC1: O, 202.4
- O=C([OH2+])N1CCC([N+](=O)[O-])CC1: O, 178.9